**Heats of reaction, calculated (gas phase, 298.15 K, from a machine-learned potential, ±3 kJ/mol)**

reaction: type | heat of reaction (kJ/mol)
CC(=O)Nc1cccc(C(=O)CCO)c1 + C (methane) ⇌ CC(=O)Nc1cccc(C=O)c1 + CCCO (1-propanol): exchange of groups with methane | 45.7
CC(=O)Nc1cccc(C(=O)CCO)c1 + [H][H] (hydrogen) ⇌ CC(=O)Nc1cccc(C(O)CCO)c1: hydrogenation of the C=O bond | -49.0
CC(=O)Nc1cccc(C(=O)CCO)c1 + ClCl (chlorine) ⇌ CC(=O)Nc1cc(Cl)cc(C(=O)CCO)c1 + Cl (hydrogen chloride): chlorination of the aromatic ring | -115.7
CC(=O)Nc1cccc(C(=O)CCO)c1 ⇌ CC(=O)Nc1cccc(C(=O)CC=O)c1 + [H][H] (hydrogen): loss of hydrogen from the alcohol | 88.0
CC(=O)Nc1cccc(C(=O)CCO)c1 + CO (methanol) ⇌ COC(O)(CCO)c1cccc(NC(C)=O)c1: addition of methanol to the carbonyl group | -22.0
CC(=O)Nc1cccc(C(=O)CCO)c1 + O[N+](=O)[O-] (nitric acid) ⇌ CC(=O)Nc1cc(C(=O)CCO)cc([N+](=O)[O-])c1 + O (water): nitration of the aromatic ring with nitric acid | -113.9
CC(=O)Nc1cccc(C(=O)CCO)c1 + O (water) ⇌ CC(=O)O (acetic acid) + Nc1cccc(C(=O)CCO)c1: hydrolysis of the C(=O)-N bond | 5.3
CC(=O)Nc1cccc(C(=O)CCO)c1 + C#N (hydrogen cyanide) ⇌ CC(=O)Nc1cccc(C(O)(C#N)CCO)c1: addition of hydrogen cyanide to the carbonyl group | -20.7
COOCC(F)F + C (methane) ⇌ CCOOC + FCF: exchange of groups with methane | 27.0
COOCC(F)F + ClCl (chlorine) ⇌ FC(F)COOCCl + Cl (hydrogen chloride): chlorination of a saturated carbon | -128.6
COOCC(F)F + [H][H] (hydrogen) ⇌ CO (methanol) + OCC(F)F: reduction of the peroxide with hydrogen | -288.5
COOCC(F)F + ClCl (chlorine) ⇌ COOCC(F)(F)Cl + Cl (hydrogen chloride): chlorination of a saturated carbon | -121.4
COOCC(F)F + C (methane) ⇌ CC(F)F + COOC: exchange of groups with methane | 8.1
COC(=O)c1ccc(C(F)(F)F)cn1 + ClCl (chlorine) ⇌ COC(=O)c1ncc(C(F)(F)F)cc1Cl + Cl (hydrogen chloride): chlorination of the aromatic ring | -96.8
COC(=O)c1ccc(C(F)(F)F)cn1 + O[N+](=O)[O-] (nitric acid) ⇌ COC(=O)c1ccc(C(F)(F)F)c([N+](=O)[O-])n1 + O (water): nitration of the aromatic ring with nitric acid | -89.3
COC(=O)c1ccc(C(F)(F)F)cn1 + ClCl (chlorine) ⇌ O=C(OCCl)c1ccc(C(F)(F)F)cn1 + Cl (hydrogen chloride): chlorination of a saturated carbon | -115.5
COC(=O)c1ccc(C(F)(F)F)cn1 + ClCl (chlorine) ⇌ COC(=O)c1cc(Cl)c(C(F)(F)F)cn1 + Cl (hydrogen chloride): chlorination of the aromatic ring | -108.5
COC(=O)c1ccc(C(F)(F)F)cn1 + C (methane) ⇌ COC(=O)c1ccc(C)cn1 + FC(F)F (fluoroform): exchange of groups with methane | 11.7
COC(=O)c1ccc(C(F)(F)F)cn1 + O (water) ⇌ CO (methanol) + O=C(O)c1ccc(C(F)(F)F)cn1: hydrolysis of the C(=O)-O bond | 9.9
COC(=O)c1ccc(C(F)(F)F)cn1 + O[N+](=O)[O-] (nitric acid) ⇌ COC(=O)c1cc([N+](=O)[O-])c(C(F)(F)F)cn1 + O (water): nitration of the aromatic ring with nitric acid | -81.7
CN1CCC(Cl)CC1=O + O (water) ⇌ CN1CCC(O)CC1=O + Cl (hydrogen chloride): exchange of chlorine for hydroxyl | 19.1
CN1CCC(Cl)CC1=O + ClCl (chlorine) ⇌ CN1CC(Cl)C(Cl)CC1=O + Cl (hydrogen chloride): chlorination of a saturated carbon | -120.8
CN1CCC(Cl)CC1=O ⇌ CN1CCC=CC1=O + Cl (hydrogen chloride): loss of hydrogen chloride | 57.0
CN1CCC(Cl)CC1=O + ClCl (chlorine) ⇌ CN1CCC(Cl)(Cl)CC1=O + Cl (hydrogen chloride): chlorination of a saturated carbon | -118.5
CN1CCC(Cl)CC1=O ⇌ CN1CC=CCC1=O + Cl (hydrogen chloride): loss of hydrogen chloride | 60.6
CS(=O)(=O)C1CCC1N + [H][H] (hydrogen) ⇌ CCC(N)CS(C)(=O)=O: opening of the four-membered ring with hydrogen | -130.9
CS(=O)(=O)C1CCC1N + [H][H] (hydrogen) ⇌ CS(=O)(=O)CCCCN: opening of the four-membered ring with hydrogen | -117.7
CS(=O)(=O)C1CCC1N + ClCl (chlorine) ⇌ CS(=O)(=O)C1CC(Cl)C1N + Cl (hydrogen chloride): chlorination of a saturated carbon | -131.4
CS(=O)(=O)C1CCC1N + ClCl (chlorine) ⇌ CS(=O)(=O)C1(Cl)CCC1N + Cl (hydrogen chloride): chlorination of a saturated carbon | -122.6
CC(C)(C)C1C=CC=CC=C1 + Cl (hydrogen chloride) ⇌ CC(C)(C)C1C=CC=CCC1Cl: addition of hydrogen chloride to the C=C bond | -22.0
CC(C)(C)C1C=CC=CC=C1 + C (methane) ⇌ CC (ethane) + CC(C)C1C=CC=CC=C1: exchange of groups with methane | 17.6
CC(C)(C)C1C=CC=CC=C1 + ClCl (chlorine) ⇌ CC(C)(CCl)C1C=CC=CC=C1 + Cl (hydrogen chloride): chlorination of a saturated carbon | -118.6
CC(C)(C)C1C=CC=CC=C1 + ClCl (chlorine) ⇌ CC(C)(C)C1(Cl)C=CC=CC=C1 + Cl (hydrogen chloride): chlorination of a saturated carbon | -116.4
CC(C)(C)C1C=CC=CC=C1 + BrBr (bromine) ⇌ CC(C)(C)C1C=CC=CC(Br)C1Br: addition of bromine to the C=C bond | -86.5
CC(C)(C)C1C=CC=CC=C1 + C=C (ethylene) ⇌ CC(C)(C)C1C=CC2C=CC1CC2: Diels-Alder reaction with ethylene | -105.7
CC(C)(C)C1C=CC=CC=C1 + Cl (hydrogen chloride) ⇌ CC(C)(C)C1C=CCC(Cl)C=C1: addition of hydrogen chloride to the C=C bond | -10.5
CC(C)(C)C1C=CC=CC=C1 + Br (hydrogen bromide) ⇌ CC(C)(C)C1C=CC=CC(Br)C1: addition of hydrogen bromide to the C=C bond | -42.3
CCCSC[N+](=O)[O-] + ClCl (chlorine) ⇌ CC(Cl)CSC[N+](=O)[O-] + Cl (hydrogen chloride): chlorination of a saturated carbon | -128.0
CCCSC[N+](=O)[O-] + ClCl (chlorine) ⇌ O=[N+]([O-])CSCCCCl + Cl (hydrogen chloride): chlorination of a saturated carbon | -119.5
CCCSC[N+](=O)[O-] + OO (hydrogen peroxide) ⇌ CCCS(=O)C[N+](=O)[O-] + O (water): oxidation of the sulfur atom with hydrogen peroxide | -198.9
CCCSC[N+](=O)[O-] + C (methane) ⇌ CCC (propane) + CSC[N+](=O)[O-]: exchange of groups with methane | 15.4
CCCSC[N+](=O)[O-] + 3 [H][H] (hydrogen) ⇌ CCCSCN + 2 O (water): reduction of the nitro group with hydrogen | -443.3
C#CN(C)c1nnc(S)s1 + [H][H] (hydrogen) ⇌ C=CN(C)c1nnc(S)s1: hydrogenation of the C#C bond to C=C | -203.6
C#CN(C)c1nnc(S)s1 + ClCl (chlorine) ⇌ C#CN(CCl)c1nnc(S)s1 + Cl (hydrogen chloride): chlorination of a saturated carbon | -116.1